Electron affinities of radicals, calculated (gas phase, 298.15 K, machine-learned potential, ±2 kJ/mol)

radical: anion | electron affinity (kJ/mol)
[O]Cc1cnc(CO)cn1: [O-]Cc1cnc(CO)cn1 | 243.5